Bond dissociation enthalpies, computed (gas phase, 298.15 K, some bonds left out, ±2 kJ/mol)

COCCC(O)(CC(C)=O)OC

bond	radicals formed	bond dissociation enthalpy (kJ/mol)
O-H	COCCC([O])(CC(C)=O)OC + hydrogen atom ([H])	458.6
C-O	COCC[C](CC(C)=O)OC + hydroxyl radical ([OH])	425.1
C-H	COC[CH]C(O)(CC(C)=O)OC + hydrogen atom ([H])	420.2
C-H	[CH2]C(=O)CC(O)(CCOC)OC + hydrogen atom ([H])	400.7
C-H	[CH2]OCCC(O)(CC(C)=O)OC + hydrogen atom ([H])	399.5
C-H	[CH2]OC(O)(CCOC)CC(C)=O + hydrogen atom ([H])	398.8
C-H	COCCC(O)([CH]C(C)=O)OC + hydrogen atom ([H])	398.3
C-H	CO[CH]CC(O)(CC(C)=O)OC + hydrogen atom ([H])	395.6
C-C	[CH2]COC + CO[C](O)CC(C)=O	371.2
C-O	COCC[C](O)CC(C)=O + methoxy radical (C[O])	367.6
C-C	[CH2]OC + [CH2]C(O)(CC(C)=O)OC	364.8
C-O	methoxy radical (C[O]) + [CH2]CC(O)(CC(C)=O)OC	356.1
C-O	methyl radical ([CH3]) + COC(O)(CC[O])CC(C)=O	354.1
C-C	COCCC(O)(C[C]=O)OC + methyl radical ([CH3])	354.0
C-O	COCCC([O])(O)CC(C)=O + methyl radical ([CH3])	351.4
C-C	[CH2]C(O)(CCOC)OC + acetyl radical (C[C]=O)	351.1
C-C	COCC[C](O)OC + [CH2]C(C)=O	337.4

COCCC(O)(OC)N(C)C

bond	radicals formed	bond dissociation enthalpy (kJ/mol)
O-H	COCCC([O])(OC)N(C)C + hydrogen atom ([H])	457.4
C-O	COCC[C](OC)N(C)C + hydroxyl radical ([OH])	433.7
C-H	COC[CH]C(O)(OC)N(C)C + hydrogen atom ([H])	427.2
C-H	[CH2]OCCC(O)(OC)N(C)C + hydrogen atom ([H])	415.3
C-H	[CH2]OC(O)(CCOC)N(C)C + hydrogen atom ([H])	407.4
C-H	CO[CH]CC(O)(OC)N(C)C + hydrogen atom ([H])	405.8
C-H	[CH2]N(C)C(O)(CCOC)OC + hydrogen atom ([H])	400.3
C-C	[CH2]OC + [CH2]C(O)(OC)N(C)C	379.0
C-C	[CH2]COC + CO[C](O)N(C)C	376.2
C-O	COCC[C](O)N(C)C + methoxy radical (C[O])	374.0
C-O	methoxy radical (C[O]) + [CH2]CC(O)(OC)N(C)C	369.4
C-O	methyl radical ([CH3]) + COC(O)(CC[O])N(C)C	354.0
C-O	COCCC([O])(O)N(C)C + methyl radical ([CH3])	346.1
C-N	COCC[C](O)OC + C[N]C	339.0
C-N	C[N]C(O)(CCOC)OC + methyl radical ([CH3])	334.4

COCCC(O)(OC)c1ccc(Cl)cc1

bond	radicals formed	bond dissociation enthalpy (kJ/mol)
C-H	COCCC(O)(OC)c1[c]cc(Cl)cc1 + hydrogen atom ([H])	473.4
C-H	COCCC(O)(OC)c1c[c]c(Cl)cc1 + hydrogen atom ([H])	472.4
O-H	COCCC([O])(OC)c1ccc(Cl)cc1 + hydrogen atom ([H])	458.5
C-H	COC[CH]C(O)(OC)c1ccc(Cl)cc1 + hydrogen atom ([H])	426.2
C-C	COCC[C](O)OC + Clc1cc[c]cc1	418.2
C-H	[CH2]OCCC(O)(OC)c1ccc(Cl)cc1 + hydrogen atom ([H])	404.7
C-H	[CH2]OC(O)(CCOC)c1ccc(Cl)cc1 + hydrogen atom ([H])	402.1
C-Cl	COCCC(O)(OC)c1cc[c]cc1 + chlorine atom ([Cl])	401.7
C-H	CO[CH]CC(O)(OC)c1ccc(Cl)cc1 + hydrogen atom ([H])	400.0
C-O	COCC[C](OC)c1ccc(Cl)cc1 + hydroxyl radical ([OH])	385.4
C-C	[CH2]OC + [CH2]C(O)(OC)c1ccc(Cl)cc1	377.4
C-O	methoxy radical (C[O]) + [CH2]CC(O)(OC)c1ccc(Cl)cc1	364.5
C-O	COCCC([O])(O)c1ccc(Cl)cc1 + methyl radical ([CH3])	359.7
C-O	methyl radical ([CH3]) + COC(O)(CC[O])c1ccc(Cl)cc1	349.4
C-C	[CH2]COC + CO[C](O)c1ccc(Cl)cc1	345.1
C-O	COCC[C](O)c1ccc(Cl)cc1 + methoxy radical (C[O])	323.7

COCCC(O)(OC)c1ccc(F)cc1

bond	radicals formed	bond dissociation enthalpy (kJ/mol)
C-F	COCCC(O)(OC)c1cc[c]cc1 + fluorine atom ([F])	530.5
C-H	COCCC(O)(OC)c1c[c]c(F)cc1 + hydrogen atom ([H])	481.3
C-H	COCCC(O)(OC)c1[c]cc(F)cc1 + hydrogen atom ([H])	473.5
O-H	COCCC([O])(OC)c1ccc(F)cc1 + hydrogen atom ([H])	463.7
C-H	COC[CH]C(O)(OC)c1ccc(F)cc1 + hydrogen atom ([H])	429.5
C-C	COCC[C](O)OC + Fc1cc[c]cc1	424.0
C-H	[CH2]OCCC(O)(OC)c1ccc(F)cc1 + hydrogen atom ([H])	409.0
C-H	[CH2]OC(O)(CCOC)c1ccc(F)cc1 + hydrogen atom ([H])	406.5
C-H	CO[CH]CC(O)(OC)c1ccc(F)cc1 + hydrogen atom ([H])	401.2
C-O	COCC[C](OC)c1ccc(F)cc1 + hydroxyl radical ([OH])	392.9
C-C	[CH2]OC + [CH2]C(O)(OC)c1ccc(F)cc1	382.7
C-O	methoxy radical (C[O]) + [CH2]CC(O)(OC)c1ccc(F)cc1	369.8
C-O	COCCC([O])(O)c1ccc(F)cc1 + methyl radical ([CH3])	361.2
C-O	methyl radical ([CH3]) + COC(O)(CC[O])c1ccc(F)cc1	354.7
C-C	[CH2]COC + CO[C](O)c1ccc(F)cc1	354.0
C-O	COCC[C](O)c1ccc(F)cc1 + methoxy radical (C[O])	332.8

COCCC(O)OC

bond	radicals formed	bond dissociation enthalpy (kJ/mol)
O-H	COCCC([O])OC + hydrogen atom ([H])	448.6
C-H	COC[CH]C(O)OC + hydrogen atom ([H])	428.7
C-O	CO[CH]CCOC + hydroxyl radical ([OH])	425.0
C-H	[CH2]OCCC(O)OC + hydrogen atom ([H])	406.0
C-H	CO[CH]CC(O)OC + hydrogen atom ([H])	405.3
C-H	[CH2]OC(O)CCOC + hydrogen atom ([H])	405.1
C-H	COCC[C](O)OC + hydrogen atom ([H])	398.9
C-C	[CH2]COC + CO[CH]O	386.6
C-C	[CH2]OC + [CH2]C(O)OC	378.0
C-O	COCC[CH]O + methoxy radical (C[O])	376.4
C-O	methoxy radical (C[O]) + [CH2]CC(O)OC	368.0
C-O	COCCC([O])O + methyl radical ([CH3])	357.5
C-O	methyl radical ([CH3]) + COC(O)CC[O]	354.0

COc1ccc(C(C)(O)OC)cc1

bond	radicals formed	bond dissociation enthalpy (kJ/mol)
C-H	COc1c[c]c(C(C)(O)OC)cc1 + hydrogen atom ([H])	472.0
C-H	COc1[c]cc(C(C)(O)OC)cc1 + hydrogen atom ([H])	470.2
O-H	COc1ccc(C(C)([O])OC)cc1 + hydrogen atom ([H])	447.2
C-H	[CH2]C(O)(OC)c1ccc(OC)cc1 + hydrogen atom ([H])	431.3
C-O	methoxy radical (C[O]) + COC(C)(O)c1cc[c]cc1	426.7
C-C	COc1cc[c]cc1 + CO[C](C)O	424.3
C-H	[CH2]Oc1ccc(C(C)(O)OC)cc1 + hydrogen atom ([H])	408.2
C-H	[CH2]OC(C)(O)c1ccc(OC)cc1 + hydrogen atom ([H])	407.2
C-O	CO[C](C)c1ccc(OC)cc1 + hydroxyl radical ([OH])	382.2
C-O	COc1ccc(C(C)([O])O)cc1 + methyl radical ([CH3])	351.8
C-C	CO[C](O)c1ccc(OC)cc1 + methyl radical ([CH3])	340.2
C-O	COc1ccc([C](C)O)cc1 + methoxy radical (C[O])	335.0
C-O	methyl radical ([CH3]) + COC(C)(O)c1ccc([O])cc1	270.5

COc1ccc(C(O)(CN)OC)cc1

bond	radicals formed	bond dissociation enthalpy (kJ/mol)
C-H	COc1c[c]c(C(O)(CN)OC)cc1 + hydrogen atom ([H])	472.5
C-H	COc1[c]cc(C(O)(CN)OC)cc1 + hydrogen atom ([H])	470.1
C-C	COc1cc[c]cc1 + CO[C](O)CN	430.4
N-H	COc1ccc(C(O)(C[NH])OC)cc1 + hydrogen atom ([H])	428.2
C-O	methoxy radical (C[O]) + COC(O)(CN)c1cc[c]cc1	426.6
C-H	[CH2]Oc1ccc(C(O)(CN)OC)cc1 + hydrogen atom ([H])	408.1
C-H	[CH2]OC(O)(CN)c1ccc(OC)cc1 + hydrogen atom ([H])	407.0
C-H	COc1ccc(C(O)([CH]N)OC)cc1 + hydrogen atom ([H])	404.1
C-O	CO[C](CN)c1ccc(OC)cc1 + hydroxyl radical ([OH])	401.7
C-N	[CH2]C(O)(OC)c1ccc(OC)cc1 + amino radical ([NH2])	382.8
C-O	COc1ccc([C](O)CN)cc1 + methoxy radical (C[O])	338.2
C-C	CO[C](O)c1ccc(OC)cc1 + [CH2]N	327.0
C-O	methyl radical ([CH3]) + COC(O)(CN)c1ccc([O])cc1	270.5

COc1ccc(CC(O)(OC)B(O)O)cc1

bond	radicals formed	bond dissociation enthalpy (kJ/mol)
B-O	COc1ccc(CC(O)([B]O)OC)cc1 + hydroxyl radical ([OH])	632.6
C-H	COc1[c]cc(CC(O)(OC)B(O)O)cc1 + hydrogen atom ([H])	478.6
C-H	COc1c[c]c(CC(O)(OC)B(O)O)cc1 + hydrogen atom ([H])	470.0
C-C	COc1cc[c]cc1 + [CH2]C(O)(OC)B(O)O	440.9
C-O	methoxy radical (C[O]) + COC(O)(Cc1cc[c]cc1)B(O)O	425.8
O-H	COc1ccc(CC([O])(OC)B(O)O)cc1 + hydrogen atom ([H])	416.1
C-B	CO[C](O)Cc1ccc(OC)cc1 + O[B]O	412.2
C-H	[CH2]Oc1ccc(CC(O)(OC)B(O)O)cc1 + hydrogen atom ([H])	408.1
C-H	[CH2]OC(O)(Cc1ccc(OC)cc1)B(O)O + hydrogen atom ([H])	403.8
C-H	COc1ccc([CH]C(O)(OC)B(O)O)cc1 + hydrogen atom ([H])	378.3
C-O	CO[C](Cc1ccc(OC)cc1)B(O)O + hydroxyl radical ([OH])	375.0
C-O	COc1ccc(C[C](O)B(O)O)cc1 + methoxy radical (C[O])	319.1
C-O	COc1ccc(CC([O])(O)B(O)O)cc1 + methyl radical ([CH3])	318.0
C-O	methyl radical ([CH3]) + COC(O)(Cc1ccc([O])cc1)B(O)O	268.9
C-C	[CH2]c1ccc(OC)cc1 + CO[C](O)B(O)O	268.6